**Reaction energies, calculated (isolated molecules, 298.15 K, ±2 kJ/mol)**

reaction	type	reaction enthalpy (kJ/mol)	ΔG (kJ/mol)	log10 K
CSc1ccc(F)nc1 + chlorine (ClCl) → CSc1cnc(F)c(Cl)c1 + hydrogen chloride (Cl)	chlorination of the aromatic ring	-108	-105	18.5
CSc1ccc(F)nc1 + chlorine (ClCl) → Fc1ccc(SCCl)cn1 + hydrogen chloride (Cl)	chlorination of a saturated carbon	-114	-111	19.4
CCCCCCCOC + chlorine (ClCl) → CCC(Cl)CCCCOC + hydrogen chloride (Cl)	chlorination of a saturated carbon	-136	-130	22.7
CCCCCCCOC + chlorine (ClCl) → CCCCCC(Cl)COC + hydrogen chloride (Cl)	chlorination of a saturated carbon	-130	-125	21.9
O=CN1CCC(Cl)C1 + hydrogen peroxide (OO) → O=C(O)N1CCC(Cl)C1 + water (O)	oxidation of the C(=O)-H group with hydrogen peroxide	-350	-344	60.3
O=CN1CCC(Cl)C1 + chlorine (ClCl) → O=CN1CCC(Cl)C1Cl + hydrogen chloride (Cl)	chlorination of a saturated carbon	-135	-133	23.3
CCC=NCF + chlorine (ClCl) → CCC=NC(F)Cl + hydrogen chloride (Cl)	chlorination of a saturated carbon	-123	-121	21.2
CCC=NCF + hydrogen ([H][H]) → CCCNCF	hydrogenation of the C=N bond	-96	-61	10.7
NCOC(=O)CCl + chlorine (ClCl) → NCOC(=O)C(Cl)Cl + hydrogen chloride (Cl)	chlorination of a saturated carbon	-101	-98	17.2
NCOC(=O)CCl + methane (C) → CC(=O)OCN + chloromethane (CCl)	exchange of groups with methane	-4	-11	2.0
CSc1csc(CO)n1 + nitric acid (O[N+](=O)[O-]) → CSc1nc(CO)sc1[N+](=O)[O-] + water (O)	nitration of the aromatic ring with nitric acid	-107	-100	17.5
CSc1csc(CO)n1 + chlorine (ClCl) → OCc1nc(SCCl)cs1 + hydrogen chloride (Cl)	chlorination of a saturated carbon	-112	-109	19.1
C#CC(=O)C(=O)C(C)=O + hydrogen ([H][H]) → C=CC(=O)C(=O)C(C)=O	hydrogenation of the C#C bond to C=C	-199	-161	28.2
C#CC(=O)C(=O)C(C)=O + hydroxylamine (NO) → C#CC(=NO)C(=O)C(C)=O + water (O)	oxime formation	-74	-66	11.6
C#CCOCOC + chlorine (ClCl) → C#CC(Cl)OCOC + hydrogen chloride (Cl)	chlorination of a saturated carbon	-122	-120	21.0
C#CCOCOC + methane (C) → acetylene (C#C) + CCOCOC	exchange of groups with methane	15	14	-2.4
O=C([SiH3])C(=O)S + methane (C) → CC(=O)[SiH3] + O=CS	exchange of groups with methane	29	17	-3.0
O=C([SiH3])C(=O)S + methanol (CO) → COC(O)([SiH3])C(=O)S	addition of methanol to the carbonyl group	-49	6	-1.1
COC=CS(C)=O + hydrogen ([H][H]) → COCCS(C)=O	hydrogenation of the C=C bond	-109	-75	13.1
COC=CS(C)=O + chlorine (ClCl) → COC=CS(=O)CCl + hydrogen chloride (Cl)	chlorination of a saturated carbon	-107	-106	18.5
CCc1ccncc1C + nitric acid (O[N+](=O)[O-]) → CCc1c(C)cncc1[N+](=O)[O-] + water (O)	nitration of the aromatic ring with nitric acid	-109	-103	18.1
CCc1ccncc1C + chlorine (ClCl) → Cc1cnccc1C(C)Cl + hydrogen chloride (Cl)	chlorination of a saturated carbon	-120	-117	20.5
O=[N+]([O-])C=[O+][O-] + 3 hydrogen ([H][H]) → NC=[O+][O-] + 2 water (O)	reduction of the nitro group with hydrogen	-607	-591	103.5